Enthalpies of isomers (calculated, isolated molecules, 298.15 K)

C8H4F2N4O2 (±0.03 eV)

isomer	ΔH relative to the lowest isomer listed (eV)
O=C(c1cc(C(F)F)ncn1)c1ncno1	0.000
O=[N+]([O-])c1c(C(F)F)ccc2cnnnc12	2.993

C10H12FNS (±0.01 eV)

isomer	ΔH relative to the lowest isomer listed (eV)
CN(/C=C/S)Cc1ccc(F)cc1	0.000
CN(/C=C\S)Cc1ccc(F)cc1	0.091

C12H12O2 (±0.03 eV)

isomer	ΔH relative to the lowest isomer listed (eV)
OCCc1ccc(-c2ccco2)cc1	0.000
OCc1ccc(Cc2ccccc2)o1	0.110
C=Cc1cc(C=C)cc(C(=O)OC)c1	0.126
OCc1cocc1Cc1ccccc1	0.208
C#Cc1cc(CC)cc(C(=O)OC)c1	0.671
COc1cocc1Cc1ccccc1	0.692